Bond strengths (computed, isolated molecules, 298.15 K, ±2 kJ/mol):

O=Cc1cccc(OCO)c1:

{"bond": "C-C", "radicals_formed": "[CH]=O (formyl radical) + OCOc1c[c]ccc1", "bond_dissociation_enthalpy_kj_per_mol": 414.4}
{"bond": "C-O", "radicals_formed": "O=Cc1c[c]ccc1 + [O]CO", "bond_dissociation_enthalpy_kj_per_mol": 419.6}
{"bond": "C-O", "radicals_formed": "[O]c1cccc(C=O)c1 + [CH2]O", "bond_dissociation_enthalpy_kj_per_mol": 297.7}
{"bond": "C-O", "radicals_formed": "[CH2]Oc1cccc(C=O)c1 + [OH] (hydroxyl radical)", "bond_dissociation_enthalpy_kj_per_mol": 410.9}
{"bond": "C-H", "radicals_formed": "O=[C]c1cccc(OCO)c1 + [H] (hydrogen atom)", "bond_dissociation_enthalpy_kj_per_mol": 380.9}
{"bond": "C-H", "radicals_formed": "O=Cc1[c]ccc(OCO)c1 + [H] (hydrogen atom)", "bond_dissociation_enthalpy_kj_per_mol": 478.3}
{"bond": "C-H", "radicals_formed": "O=Cc1c[c]cc(OCO)c1 + [H] (hydrogen atom)", "bond_dissociation_enthalpy_kj_per_mol": 472.4}
{"bond": "C-H", "radicals_formed": "O=Cc1cc[c]c(OCO)c1 + [H] (hydrogen atom)", "bond_dissociation_enthalpy_kj_per_mol": 475.0}
{"bond": "C-H", "radicals_formed": "O=Cc1cccc(O[CH]O)c1 + [H] (hydrogen atom)", "bond_dissociation_enthalpy_kj_per_mol": 406.9}
{"bond": "O-H", "radicals_formed": "[O]COc1cccc(C=O)c1 + [H] (hydrogen atom)", "bond_dissociation_enthalpy_kj_per_mol": 442.6}
{"bond": "C-H", "radicals_formed": "O=Cc1[c]c(OCO)ccc1 + [H] (hydrogen atom)", "bond_dissociation_enthalpy_kj_per_mol": 478.3}

c1cc2c(C3CC3)c[nH]c2cc1C1CC1:

{"bond": "C-C", "radicals_formed": "[c]1c[nH]c2cc(C3CC3)ccc12 + [CH]1CC1", "bond_dissociation_enthalpy_kj_per_mol": 498.3}
{"bond": "C-C", "radicals_formed": "[c]1ccc2c(C3CC3)c[nH]c2c1 + [CH]1CC1", "bond_dissociation_enthalpy_kj_per_mol": 469.3}
{"bond": "C-H", "radicals_formed": "[c]1cc2c(C3CC3)c[nH]c2cc1C1CC1 + [H] (hydrogen atom)", "bond_dissociation_enthalpy_kj_per_mol": 472.9}
{"bond": "C-H", "radicals_formed": "[c]1cc(C2CC2)cc2[nH]cc(C3CC3)c12 + [H] (hydrogen atom)", "bond_dissociation_enthalpy_kj_per_mol": 471.9}
{"bond": "C-H", "radicals_formed": "c1cc2c([C]3CC3)c[nH]c2cc1C1CC1 + [H] (hydrogen atom)", "bond_dissociation_enthalpy_kj_per_mol": 406.3}
{"bond": "C-H", "radicals_formed": "[CH]1CC1c1c[nH]c2cc(C3CC3)ccc12 + [H] (hydrogen atom)", "bond_dissociation_enthalpy_kj_per_mol": 455.4}
{"bond": "C-H", "radicals_formed": "[c]1[nH]c2cc(C3CC3)ccc2c1C1CC1 + [H] (hydrogen atom)", "bond_dissociation_enthalpy_kj_per_mol": 498.3}
{"bond": "N-H", "radicals_formed": "C1=C(C2CC2)c2ccc(C3CC3)cc2[N]1 + [H] (hydrogen atom)", "bond_dissociation_enthalpy_kj_per_mol": 362.7}
{"bond": "C-H", "radicals_formed": "[c]1c(C2CC2)ccc2c(C3CC3)c[nH]c12 + [H] (hydrogen atom)", "bond_dissociation_enthalpy_kj_per_mol": 472.6}
{"bond": "C-H", "radicals_formed": "c1cc2c(C3CC3)c[nH]c2cc1[C]1CC1 + [H] (hydrogen atom)", "bond_dissociation_enthalpy_kj_per_mol": 403.7}
{"bond": "C-H", "radicals_formed": "[CH]1CC1c1ccc2c(C3CC3)c[nH]c2c1 + [H] (hydrogen atom)", "bond_dissociation_enthalpy_kj_per_mol": 451.4}

C=CCNCCN:

{"bond": "C-C", "radicals_formed": "[CH]=C (vinyl radical) + [CH2]NCCN", "bond_dissociation_enthalpy_kj_per_mol": 383.3}
{"bond": "C-N", "radicals_formed": "[CH2]C=C (allyl radical) + [NH]CCN", "bond_dissociation_enthalpy_kj_per_mol": 281.1}
{"bond": "C-N", "radicals_formed": "C=CC[NH] + [CH2]CN", "bond_dissociation_enthalpy_kj_per_mol": 351.0}
{"bond": "C-C", "radicals_formed": "[CH2]NCC=C + [CH2]N", "bond_dissociation_enthalpy_kj_per_mol": 315.4}
{"bond": "C-N", "radicals_formed": "[CH2]CNCC=C + [NH2] (amino radical)", "bond_dissociation_enthalpy_kj_per_mol": 360.1}
{"bond": "C-H", "radicals_formed": "[CH]=CCNCCN + [H] (hydrogen atom)", "bond_dissociation_enthalpy_kj_per_mol": 465.4}
{"bond": "C-H", "radicals_formed": "C=[C]CNCCN + [H] (hydrogen atom)", "bond_dissociation_enthalpy_kj_per_mol": 453.7}
{"bond": "C-H", "radicals_formed": "C=C[CH]NCCN + [H] (hydrogen atom)", "bond_dissociation_enthalpy_kj_per_mol": 319.0}
{"bond": "N-H", "radicals_formed": "C=CC[N]CCN + [H] (hydrogen atom)", "bond_dissociation_enthalpy_kj_per_mol": 393.0}
{"bond": "C-H", "radicals_formed": "C=CCN[CH]CN + [H] (hydrogen atom)", "bond_dissociation_enthalpy_kj_per_mol": 384.5}
{"bond": "C-H", "radicals_formed": "C=CCNC[CH]N + [H] (hydrogen atom)", "bond_dissociation_enthalpy_kj_per_mol": 378.6}
{"bond": "N-H", "radicals_formed": "C=CCNCC[NH] + [H] (hydrogen atom)", "bond_dissociation_enthalpy_kj_per_mol": 415.0}

CS(=O)(=O)CNc1cccc(S(C)(=O)=O)c1:

{"bond": "C-S", "radicals_formed": "[CH3] (methyl radical) + CS(=O)(=O)c1cccc(NC[S](=O)=O)c1", "bond_dissociation_enthalpy_kj_per_mol": 281.4}
{"bond": "C-S", "radicals_formed": "C[S](=O)=O + [CH2]Nc1cccc(S(C)(=O)=O)c1", "bond_dissociation_enthalpy_kj_per_mol": 261.3}
{"bond": "C-N", "radicals_formed": "[CH2]S(C)(=O)=O + CS(=O)(=O)c1cccc([NH])c1", "bond_dissociation_enthalpy_kj_per_mol": 323.1}
{"bond": "C-N", "radicals_formed": "CS(=O)(=O)C[NH] + CS(=O)(=O)c1c[c]ccc1", "bond_dissociation_enthalpy_kj_per_mol": 426.2}
{"bond": "C-S", "radicals_formed": "CS(=O)(=O)CNc1c[c]ccc1 + C[S](=O)=O", "bond_dissociation_enthalpy_kj_per_mol": 345.4}
{"bond": "C-S", "radicals_formed": "CS(=O)(=O)CNc1cccc([S](=O)=O)c1 + [CH3] (methyl radical)", "bond_dissociation_enthalpy_kj_per_mol": 300.3}
{"bond": "C-H", "radicals_formed": "[CH2]S(=O)(=O)CNc1cccc(S(C)(=O)=O)c1 + [H] (hydrogen atom)", "bond_dissociation_enthalpy_kj_per_mol": 436.1}
{"bond": "C-H", "radicals_formed": "CS(=O)(=O)[CH]Nc1cccc(S(C)(=O)=O)c1 + [H] (hydrogen atom)", "bond_dissociation_enthalpy_kj_per_mol": 367.1}
{"bond": "N-H", "radicals_formed": "CS(=O)(=O)C[N]c1cccc(S(C)(=O)=O)c1 + [H] (hydrogen atom)", "bond_dissociation_enthalpy_kj_per_mol": 370.7}
{"bond": "C-H", "radicals_formed": "CS(=O)(=O)CNc1[c]ccc(S(C)(=O)=O)c1 + [H] (hydrogen atom)", "bond_dissociation_enthalpy_kj_per_mol": 470.0}
{"bond": "C-H", "radicals_formed": "CS(=O)(=O)CNc1c[c]cc(S(C)(=O)=O)c1 + [H] (hydrogen atom)", "bond_dissociation_enthalpy_kj_per_mol": 473.6}
{"bond": "C-H", "radicals_formed": "CS(=O)(=O)CNc1cc[c]c(S(C)(=O)=O)c1 + [H] (hydrogen atom)", "bond_dissociation_enthalpy_kj_per_mol": 482.6}
{"bond": "C-H", "radicals_formed": "[CH2]S(=O)(=O)c1cccc(NCS(C)(=O)=O)c1 + [H] (hydrogen atom)", "bond_dissociation_enthalpy_kj_per_mol": 432.9}
{"bond": "C-H", "radicals_formed": "CS(=O)(=O)CNc1[c]c(S(C)(=O)=O)ccc1 + [H] (hydrogen atom)", "bond_dissociation_enthalpy_kj_per_mol": 469.7}

COC1(N)CCNC1:

{"bond": "C-O", "radicals_formed": "[CH3] (methyl radical) + NC1([O])CCNC1", "bond_dissociation_enthalpy_kj_per_mol": 334.2}
{"bond": "C-O", "radicals_formed": "C[O] (methoxy radical) + N[C]1CCNC1", "bond_dissociation_enthalpy_kj_per_mol": 356.9}
{"bond": "C-N", "radicals_formed": "CO[C]1CCNC1 + [NH2] (amino radical)", "bond_dissociation_enthalpy_kj_per_mol": 372.8}
{"bond": "C-H", "radicals_formed": "[CH2]OC1(N)CCNC1 + [H] (hydrogen atom)", "bond_dissociation_enthalpy_kj_per_mol": 401.0}
{"bond": "N-H", "radicals_formed": "COC1([NH])CCNC1 + [H] (hydrogen atom)", "bond_dissociation_enthalpy_kj_per_mol": 423.1}
{"bond": "C-H", "radicals_formed": "COC1(N)[CH]CNC1 + [H] (hydrogen atom)", "bond_dissociation_enthalpy_kj_per_mol": 416.6}
{"bond": "C-H", "radicals_formed": "COC1(N)C[CH]NC1 + [H] (hydrogen atom)", "bond_dissociation_enthalpy_kj_per_mol": 383.8}
{"bond": "N-H", "radicals_formed": "COC1(N)CC[N]C1 + [H] (hydrogen atom)", "bond_dissociation_enthalpy_kj_per_mol": 390.1}
{"bond": "C-H", "radicals_formed": "COC1(N)[CH]NCC1 + [H] (hydrogen atom)", "bond_dissociation_enthalpy_kj_per_mol": 379.5}

CC(=O)CC1CCC(OC(F)(F)F)CC1:

{"bond": "C-C", "radicals_formed": "[CH3] (methyl radical) + O=[C]CC1CCC(OC(F)(F)F)CC1", "bond_dissociation_enthalpy_kj_per_mol": 354.6}
{"bond": "C-C", "radicals_formed": "C[C]=O (acetyl radical) + [CH2]C1CCC(OC(F)(F)F)CC1", "bond_dissociation_enthalpy_kj_per_mol": 352.7}
{"bond": "C-C", "radicals_formed": "[CH2]C(C)=O + FC(F)(F)OC1CC[CH]CC1", "bond_dissociation_enthalpy_kj_per_mol": 351.2}
{"bond": "C-O", "radicals_formed": "CC(=O)CC1CC[CH]CC1 + [O]C(F)(F)F", "bond_dissociation_enthalpy_kj_per_mol": 423.1}
{"bond": "C-O", "radicals_formed": "CC(=O)CC1CCC([O])CC1 + F[C](F)F", "bond_dissociation_enthalpy_kj_per_mol": 443.1}
{"bond": "C-F", "radicals_formed": "CC(=O)CC1CCC(O[C](F)F)CC1 + [F] (fluorine atom)", "bond_dissociation_enthalpy_kj_per_mol": 534.7}
{"bond": "C-H", "radicals_formed": "[CH2]C(=O)CC1CCC(OC(F)(F)F)CC1 + [H] (hydrogen atom)", "bond_dissociation_enthalpy_kj_per_mol": 403.5}
{"bond": "C-H", "radicals_formed": "CC(=O)[CH]C1CCC(OC(F)(F)F)CC1 + [H] (hydrogen atom)", "bond_dissociation_enthalpy_kj_per_mol": 386.5}
{"bond": "C-H", "radicals_formed": "CC(=O)C[C]1CCC(OC(F)(F)F)CC1 + [H] (hydrogen atom)", "bond_dissociation_enthalpy_kj_per_mol": 410.7}
{"bond": "C-H", "radicals_formed": "CC(=O)CC1[CH]CC(OC(F)(F)F)CC1 + [H] (hydrogen atom)", "bond_dissociation_enthalpy_kj_per_mol": 416.8}
{"bond": "C-H", "radicals_formed": "CC(=O)CC1C[CH]C(OC(F)(F)F)CC1 + [H] (hydrogen atom)", "bond_dissociation_enthalpy_kj_per_mol": 418.9}
{"bond": "C-H", "radicals_formed": "CC(=O)CC1CC[C](OC(F)(F)F)CC1 + [H] (hydrogen atom)", "bond_dissociation_enthalpy_kj_per_mol": 414.4}